Conformers, calculated (gas phase, atoms numbered as in the SMILES, hydrogens last, ±0.4 kJ/mol)

**FC(F)(F)c1ccc(/C=C/c2cccs2)cc1**

conformer: shape, relative energy (kJ/mol)
1: F1-C2-C5-C6 17°; C7-C8-C9-C10 -12°; C9-C10-C11-C12 178°, 0.0
2: F1-C2-C5-C6 26°; C7-C8-C9-C10 -18°; C9-C10-C11-C12 -16°, 5.1

**O=C(O)/C=C/OCc1ccc(C(F)(F)F)cc1**

1: O1-C2-O3-H18 0°; O1-C2-C4-C5 1°; C4-C5-O6-C7 -2°; C5-O6-C7-C8 74°; O6-C7-C8-C9 36°, 0.0
2: O1-C2-O3-H18 0°; O1-C2-C4-C5 0°; C4-C5-O6-C7 0°; C5-O6-C7-C8 -179°; O6-C7-C8-C9 55°, 0.6
3: O1-C2-O3-H18 0°; O1-C2-C4-C5 -179°; C4-C5-O6-C7 -1°; C5-O6-C7-C8 74°; O6-C7-C8-C9 37°, 1.5
4: O1-C2-O3-H18 0°; O1-C2-C4-C5 -179°; C4-C5-O6-C7 1°; C5-O6-C7-C8 179°; O6-C7-C8-C9 -52°, 1.9
5: O1-C2-O3-H18 0°; O1-C2-C4-C5 -180°; C4-C5-O6-C7 0°; C5-O6-C7-C8 -180°; O6-C7-C8-C9 89°, 2.2